**Conformers of O=C(Oc1ccccc1CCc1cnccn1)[C@@H]1CCCN1, calculated (gas phase, atoms numbered as in the SMILES, hydrogens last, ±0.004 eV)**

conformer: shape | energy above the lowest (eV)
1: O1-C2-O3-C4 0°; C2-O3-C4-C5 100°; C8-C9-C10-C11 103°; C9-C10-C11-C12 -61°; C10-C11-C12-C13 106° | 0.000
2: O1-C2-O3-C4 -1°; C2-O3-C4-C5 95°; C8-C9-C10-C11 102°; C9-C10-C11-C12 -60°; C10-C11-C12-C13 107°; hydrogen bond N22-H···O1 2.20 Å | 0.001
3: O1-C2-O3-C4 0°; C2-O3-C4-C5 101°; C8-C9-C10-C11 100°; C9-C10-C11-C12 -61°; C10-C11-C12-C13 106°; hydrogen bond N22-H···O1 2.21 Å | 0.001
4: O1-C2-O3-C4 5°; C2-O3-C4-C5 -102°; C8-C9-C10-C11 -107°; C9-C10-C11-C12 -168°; C10-C11-C12-C13 -111° | 0.006